**Conformers of COc1ccc(C(=O)Cc2ccc(F)cc2OC)cc1 (calculated, isolated molecules, atoms numbered as in the SMILES, hydrogens last, machine-learned potential, ±0.4 kJ/mol)**

conformer,shape,ΔE (kJ/mol)
1,C1-O2-C3-C4 -180°; C5-C6-C7-O8 -1°; C6-C7-C9-C10 77°; C7-C9-C10-C11 55°; C15-C16-O17-C18 0°,0.00
2,C1-O2-C3-C4 0°; C5-C6-C7-O8 2°; C6-C7-C9-C10 176°; C7-C9-C10-C11 107°; C15-C16-O17-C18 -5°,2.70
3,C1-O2-C3-C4 0°; C5-C6-C7-O8 -161°; C6-C7-C9-C10 46°; C7-C9-C10-C11 -132°; C15-C16-O17-C18 6°,4.31
4,C1-O2-C3-C4 0°; C5-C6-C7-O8 -19°; C6-C7-C9-C10 -46°; C7-C9-C10-C11 134°; C15-C16-O17-C18 -6°,4.94